## Calculated effects of one substituent (gas phase, 298.15 K, from a machine-learned potential, ±2 kJ/mol)

### Bond dissociation enthalpy

substituent: molecule | product | bond dissociation enthalpy (kJ/mol)
- dimethylamino: CC(=O)Oc1cc(N(C)C)[nH]n1 | CC(=O)OC1=N[N]C(N(C)C)=C1 + [H] | 355
- fluoro: CC(=O)Oc1cc(F)[nH]n1 | CC(=O)OC1=N[N]C(F)=C1 + [H] | 407
- tert-butyl: CC(=O)Oc1cc(C(C)(C)C)[nH]n1 | CC(=O)OC1=N[N]C(C(C)(C)C)=C1 + [H] | 417
- methylsulfinyl: CC(=O)Oc1cc(S(C)=O)[nH]n1 | CC(=O)OC1=N[N]C(S(C)=O)=C1 + [H] | 428
- H: CC(=O)Oc1cc[nH]n1 | CC(=O)OC1=N[N]C=C1 + [H] | 431
- dihydroxyboryl: CC(=O)Oc1cc(B(O)O)[nH]n1 | CC(=O)OC1=N[N]C(B(O)O)=C1 + [H] | 432
- methoxycarbonyl: COC(=O)c1cc(OC(C)=O)n[nH]1 | COC(=O)C1=CC(OC(C)=O)=N[N]1 + [H] | 446
- carboxy: CC(=O)Oc1cc(C(=O)O)[nH]n1 | CC(=O)OC1=N[N]C(C(=O)O)=C1 + [H] | 446

- tert-butyl: CC(C)c1csc(C(C)(C)C)n1 | CC(C)c1[c]sc(C(C)(C)C)n1 + [H] | 494
- formyl: CC(C)c1csc(C=O)n1 | CC(C)c1[c]sc(C=O)n1 + [H] | 494
- benzyl: CC(C)c1csc(Cc2ccccc2)n1 | CC(C)c1[c]sc(Cc2ccccc2)n1 + [H] | 495
- methyl: Cc1nc(C(C)C)cs1 | Cc1nc(C(C)C)[c]s1 + [H] | 495
- chloro: CC(C)c1csc(Cl)n1 | CC(C)c1[c]sc(Cl)n1 + [H] | 495
- acetamido: CC(=O)Nc1nc(C(C)C)cs1 | CC(=O)Nc1nc(C(C)C)[c]s1 + [H] | 495
- mercapto: CC(C)c1csc(S)n1 | CC(C)c1[c]sc(S)n1 + [H] | 496
- hydroxy: CC(C)c1csc(O)n1 | CC(C)c1[c]sc(O)n1 + [H] | 497

### Deprotonation enthalpy

substituent: molecule | product | deprotonation enthalpy (kJ/mol)
- cyano: N#CNC(=O)NO | N#CNC(=O)[N-]O | 1380
- nitro: O=C(NO)N[N+](=O)[O-] | O=C([N-]O)N[N+](=O)[O-] | 1382
- 4-chlorophenyl: O=C(NO)Nc1ccc(Cl)cc1 | O=C([N-]O)Nc1ccc(Cl)cc1 | 1413
- 2-furyl: O=C(NO)Nc1ccco1 | O=C([N-]O)Nc1ccco1 | 1427
- 4-methylphenyl: Cc1ccc(NC(=O)NO)cc1 | Cc1ccc(NC(=O)[N-]O)cc1 | 1433
- propynyl: CC#CNC(=O)NO | CC#CNC(=O)[N-]O | 1437
- H: NC(=O)NO | NC(=O)[N-]O | 1462